**Calculated isomers (isolated molecules, 298.15 K, ±0.012 eV)**

C18H29NO:

isomer: relative enthalpy (eV)
- OC[C@@H](CCC[C@H]1CCCCNCC1)c1ccccc1: 0.040
- OC[C@@H](CCC[C@@H]1CCCCNCC1)c1ccccc1: 0.000

C5H8N4O4:

- NCc1nonc1C(O)(O)/C=N\O: 0.086
- NCc1nonc1C(O)(O)/C=N/O: 0.000

C13H18N4O5:

- COC(=O)/C(=N/[C@@H]1C[C@@H](NO)CO1)[C@H](OC)c1ccnnc1: 0.179
- COC(=O)/C(=N/[C@@H]1C[C@@H](NO)CO1)[C@@H](OC)c1ccnnc1: 0.127
- COC(=O)/C(=N/[C@@H]1C[C@H](NO)CO1)[C@@H](OC)c1ccnnc1: 0.083
- COC(=O)/C(=N\[C@@H]1C[C@@H](NO)CO1)[C@@H](OC)c1ccnnc1: 0.000

C13H16N2O2:

- CO/C(CCCO)=N\Cc1ccc(C#N)cc1: 0.088
- CO/C(CCCO)=N/Cc1ccc(C#N)cc1: 0.000

C10H22BN6O2P:

- CP(C)N(N)[C@@]1(B(O)O)NCCC[C@H]1Nc1cnc[nH]1: 0.118
- CP(C)N(N)[C@@]1(B(O)O)NCCC[C@@H]1Nc1cnc[nH]1: 0.000

C9H13NO3:

- CC(=O)CC(=O)/C=C\CNC(C)=O: 0.045
- CC(=O)CC(=O)/C=C/CNC(C)=O: 0.000